Computed positions (Å) and forces (kcal/mol/Å, ±0.2), distorted molecules. Atoms in the order of the SMILES, hydrogens last

# OC[C@H]1C[C@@H]1/C=C/c1ccc(Cl)cc1

Energy above the relaxed shape: 56.3 kcal/mol

atom,x (Å),y (Å),z (Å),Fx (kcal/mol/Å),Fy (kcal/mol/Å),Fz (kcal/mol/Å)
O1,-0.945,3.487,-2.183,20.4,23.5,7.9
C2,-0.479,3.897,-0.868,-46.0,43.1,-57.5
C3,0.028,2.827,-0.122,30.2,-100.4,53.7
C4,-0.037,2.707,1.374,-102.7,125.9,-30.5
C5,-0.983,1.827,0.592,117.4,52.9,-2.3
C6,-0.692,0.463,0.731,10.0,-127.4,-36.6
C7,0.105,-0.286,-0.167,-74.4,-39.8,116.4
C8,0.342,-1.782,-0.092,20.1,12.1,-7.4
C9,-0.149,-2.608,0.955,-40.2,37.5,12.8
C10,-0.020,-3.991,1.023,94.0,61.2,-102.7
C11,0.939,-4.466,0.038,-57.8,-10.1,40.1
Cl12,1.286,-6.140,-0.021,4.9,-14.1,2.4
C13,1.422,-3.675,-0.974,59.6,-91.9,-54.6
C14,1.197,-2.389,-1.101,-77.3,73.2,83.4
H15,-1.508,2.740,-2.085,-13.7,-19.3,6.0
H16,-1.281,4.374,-0.343,-19.4,6.7,10.6
H17,0.185,4.703,-1.100,20.3,4.9,0.6
H18,0.862,2.314,-0.551,9.5,-3.9,-6.7
H19,0.701,2.390,1.960,67.9,-39.8,42.2
H20,-0.515,3.699,1.814,19.4,-51.4,-14.0
H21,-1.887,2.220,0.545,-98.9,24.0,1.2
H22,-1.282,-0.123,1.518,23.0,22.5,-24.0
H23,0.558,0.215,-0.904,39.0,39.0,-64.9
H24,-0.797,-2.109,1.747,21.9,-15.7,-25.1
H25,-0.352,-4.484,1.828,-27.3,-49.8,56.2
H26,2.057,-4.174,-1.789,-20.9,12.6,34.4
H27,1.580,-1.770,-1.823,21.4,24.5,-41.6

# C=C[C@H](N/C=C\c1ccc([N+](=O)[O-])cc1)[N+](=O)[O-]

Energy above the relaxed shape: 50.2 kcal/mol

atom,x (Å),y (Å),z (Å),Fx (kcal/mol/Å),Fy (kcal/mol/Å),Fz (kcal/mol/Å)
C1,1.818,-2.515,2.226,64.4,7.6,-55.5
C2,0.666,-2.425,2.811,-62.6,3.3,-17.1
C3,-0.624,-2.123,1.919,58.2,36.3,75.6
N4,-0.401,-1.561,0.638,-27.1,-112.0,89.7
C5,-1.468,-1.556,-0.144,-64.0,7.3,-36.5
C6,-1.746,-0.619,-1.033,23.1,36.5,-77.1
C7,-0.727,0.518,-1.425,-109.4,-121.8,-3.9
C8,-0.293,1.247,-0.440,87.1,120.2,97.9
C9,0.602,2.332,-0.742,-40.0,-28.6,4.0
C10,0.891,2.590,-2.053,43.3,15.6,-0.7
N11,1.833,3.617,-2.432,38.1,82.4,-13.5
O12,2.260,4.361,-1.517,-12.3,-30.1,-22.4
O13,2.143,3.844,-3.646,-22.6,-29.5,56.1
C14,0.497,1.808,-3.053,-80.5,-80.8,-35.8
C15,-0.434,0.754,-2.716,49.3,37.2,-73.1
N16,-1.345,-1.100,2.979,-31.6,-19.0,27.3
O17,-1.322,0.082,2.750,7.6,14.8,-11.0
O18,-1.896,-1.594,4.000,27.6,6.2,-45.8
H19,2.748,-2.777,2.748,-12.8,5.0,-3.4
H20,1.937,-2.270,1.112,-5.1,-14.3,40.4
H21,0.524,-2.591,3.880,-5.5,0.0,-10.6
H22,-1.304,-2.907,2.077,-19.7,-28.4,-20.5
H23,0.205,-0.851,0.674,59.8,76.1,-7.0
H24,-2.227,-2.329,-0.015,13.1,-2.3,4.5
H25,-2.498,-0.821,-1.822,6.0,5.2,22.1
H26,-0.512,1.170,0.652,-5.6,-9.3,-28.4
H27,0.934,3.023,-0.032,11.5,13.9,26.6
H28,0.677,1.939,-4.106,10.9,9.1,3.2
H29,-0.808,0.181,-3.569,-1.4,-0.7,15.2

# C#CNC(=S)N[S@](C)=O

Energy above the relaxed shape: 17.3 kcal/mol

atom,x (Å),y (Å),z (Å),Fx (kcal/mol/Å),Fy (kcal/mol/Å),Fz (kcal/mol/Å)
C1,1.712,1.313,-2.561,-5.8,2.0,-45.0
C2,1.786,1.323,-1.378,-9.0,-12.1,51.9
N3,1.755,1.190,-0.036,79.5,32.4,4.6
C4,0.780,0.649,0.730,-56.4,-3.4,-89.2
S5,0.819,0.687,2.293,4.6,-5.3,84.5
N6,-0.318,0.197,-0.016,27.1,8.8,31.0
S7,-1.854,-0.143,0.737,42.1,-1.9,3.8
C8,-1.453,-1.848,1.070,15.4,61.0,94.0
O9,-2.744,-0.132,-0.397,-24.5,-0.8,-21.4
H10,1.575,1.362,-3.605,2.8,1.2,-6.1
H11,2.618,1.550,0.481,-45.4,-19.4,-18.6
H12,-0.338,0.310,-1.017,-2.8,1.3,-4.4
H13,-0.635,-1.916,1.813,-5.8,7.9,-11.8
H14,-2.291,-2.211,1.554,-44.0,-20.9,22.1
H15,-1.259,-2.387,0.272,22.3,-50.7,-95.5

# COC(=O)C=C(C1CC1)C1CC1

Energy above the relaxed shape: 13.8 kcal/mol

atom,x (Å),y (Å),z (Å),Fx (kcal/mol/Å),Fy (kcal/mol/Å),Fz (kcal/mol/Å)
C1,1.171,2.524,-3.439,34.6,54.7,41.5
O2,0.411,2.257,-2.275,-20.7,-13.8,30.4
C3,0.581,1.033,-1.674,80.6,-15.5,-90.9
O4,1.439,0.280,-2.207,-47.2,25.9,39.5
C5,-0.265,0.825,-0.553,-12.2,6.7,22.6
C6,-0.304,-0.257,0.248,1.7,-2.3,-10.5
C7,0.514,-1.444,-0.015,13.2,-37.6,8.7
C8,0.945,-2.368,1.159,-44.4,8.2,-72.3
C9,-0.084,-2.881,0.159,29.1,36.7,9.5
C10,-1.197,-0.270,1.429,-3.8,-20.0,-15.1
C11,-1.852,0.950,1.978,-8.2,-19.0,21.2
C12,-0.683,0.302,2.694,-27.5,-13.4,36.0
H13,0.843,3.554,-3.700,9.8,-17.8,-1.1
H14,0.990,1.858,-4.200,-13.7,-36.8,-38.4
H15,2.277,2.508,-3.218,-26.6,1.6,-3.5
H16,-0.882,1.670,-0.309,-4.8,3.2,-1.0
H17,1.256,-1.357,-0.813,-12.3,1.3,7.4
H18,1.889,-2.776,1.096,41.9,-15.2,-1.8
H19,0.620,-2.066,2.079,-18.2,11.3,50.8
H20,0.240,-3.580,-0.580,3.7,-6.7,-4.8
H21,-1.103,-2.962,0.442,-13.6,-0.3,6.5
H22,-1.760,-1.202,1.528,2.9,8.6,0.7
H23,-2.856,0.804,2.398,14.4,3.9,-3.7
H24,-1.656,1.900,1.574,1.1,19.2,-14.3
H25,0.262,0.772,2.699,16.3,13.1,-5.1
H26,-0.912,-0.223,3.632,3.7,4.1,-12.6

# N#C/C=C/CCC(=O)O

Energy above the relaxed shape: 76.6 kcal/mol

atom,x (Å),y (Å),z (Å),Fx (kcal/mol/Å),Fy (kcal/mol/Å),Fz (kcal/mol/Å)
N1,1.322,-2.822,-2.945,-19.4,70.3,133.1
C2,1.124,-2.257,-1.861,2.6,-89.6,-172.6
C3,0.812,-1.679,-0.643,-40.8,42.0,26.6
C4,-0.447,-1.189,-0.228,71.5,-115.9,-188.3
C5,-0.678,-0.594,0.930,53.8,94.4,182.1
C6,-0.881,0.918,0.765,-5.8,4.7,-85.6
C7,0.436,1.814,0.355,-257.0,-128.0,51.4
O8,1.399,1.336,0.660,217.9,-45.6,29.3
O9,0.053,2.909,-0.094,-85.2,52.9,-16.5
H10,1.770,-1.473,-0.185,-9.6,5.2,28.6
H11,-1.304,-1.340,-0.957,25.9,2.2,19.8
H12,0.327,-0.656,1.647,-59.0,-3.5,-36.4
H13,-1.511,-1.029,1.468,-5.0,1.4,6.1
H14,-1.754,1.099,0.083,21.7,-2.8,-1.5
H15,-1.253,1.351,1.598,-18.3,28.3,74.1
H16,0.842,3.197,-0.373,107.0,84.0,-50.3

# CC(=O)NNC(=O)NCl

Energy above the relaxed shape: 50.1 kcal/mol

atom,x (Å),y (Å),z (Å),Fx (kcal/mol/Å),Fy (kcal/mol/Å),Fz (kcal/mol/Å)
C1,-0.294,-2.196,-1.582,-13.0,-26.8,-91.7
C2,0.249,-0.842,-1.321,-309.8,-116.9,175.1
O3,1.248,-0.473,-1.529,309.9,124.4,-103.7
N4,-0.525,-0.166,-0.256,43.2,-69.9,-131.4
N5,0.017,1.000,0.057,8.3,73.0,90.3
C6,-0.315,1.285,1.411,43.8,22.0,-4.1
O7,-1.086,0.692,2.146,2.1,1.3,-29.0
N8,0.346,2.427,1.938,-27.6,-15.3,57.6
Cl9,1.808,2.907,1.282,17.3,5.6,-6.8
H10,-1.280,-2.412,-1.239,-17.4,8.6,11.2
H11,-0.384,-2.281,-2.755,5.2,-0.2,47.6
H12,0.312,-3.052,-1.282,11.3,13.5,2.8
H13,-1.257,-0.588,0.220,-30.8,-3.4,26.8
H14,1.011,1.196,-0.279,-43.2,-19.0,15.4
H15,0.375,2.358,3.019,0.5,3.1,-60.0

# CCc1cccc(-c2ccco2)c1

Energy above the relaxed shape: 248.3 kcal/mol

atom,x (Å),y (Å),z (Å),Fx (kcal/mol/Å),Fy (kcal/mol/Å),Fz (kcal/mol/Å)
C1,1.570,2.426,-2.022,185.5,67.0,85.2
C2,2.475,1.313,-1.405,-397.8,-118.2,-39.1
C3,1.541,0.762,-0.286,-21.8,-26.9,76.4
C4,1.841,1.157,0.997,20.4,54.6,99.8
C5,0.892,1.011,2.230,67.7,-22.3,-201.7
C6,-0.032,0.120,1.889,-73.6,30.4,301.5
C7,-0.429,-0.446,0.880,-80.7,-158.5,-344.3
C8,-1.461,-1.592,0.386,-56.8,67.5,202.8
C9,-2.554,-2.081,1.311,103.5,30.1,-54.0
C10,-3.332,-2.956,0.520,144.2,136.8,-1.1
C11,-2.806,-2.705,-0.656,-49.0,-34.3,-80.9
O12,-1.845,-1.826,-0.844,36.8,-7.8,5.1
C13,0.242,-0.173,-0.264,157.3,78.2,-177.2
H14,2.207,2.591,-2.851,23.2,31.2,-28.6
H15,0.739,2.401,-2.539,-115.8,-26.3,-23.2
H16,1.801,3.337,-1.272,-33.5,-37.7,-45.1
H17,2.408,0.486,-2.109,2.2,-6.9,-15.7
H18,3.352,1.444,-1.372,274.8,63.9,45.0
H19,2.864,1.722,1.309,-54.9,-27.6,-27.8
H20,1.258,1.146,3.124,31.2,27.4,105.0
H21,-0.803,-0.314,2.649,36.2,29.0,9.9
H22,-2.620,-1.699,2.294,-1.6,-7.2,22.7
H23,-3.995,-3.498,0.884,-139.3,-112.1,50.9
H24,-3.171,-3.007,-1.548,-22.6,-30.0,-61.1
H25,0.308,-0.471,-1.552,-35.4,-0.6,95.2

# C=C[C@H](S)C[C@H](C=C)OC(C)=O

Energy above the relaxed shape: 51.1 kcal/mol

atom,x (Å),y (Å),z (Å),Fx (kcal/mol/Å),Fy (kcal/mol/Å),Fz (kcal/mol/Å)
C1,0.332,-3.599,-1.065,91.0,-147.6,180.7
C2,-0.092,-2.668,-1.717,-77.8,167.9,-141.8
C3,-0.053,-1.192,-1.398,126.4,-59.0,48.1
S4,0.942,-0.278,-2.637,18.8,-24.1,9.1
C5,0.469,-0.949,0.083,66.1,64.8,-83.0
C6,0.390,0.583,0.392,20.4,-71.3,45.9
C7,0.975,0.698,1.766,-53.4,-10.5,72.0
C8,1.850,1.618,2.173,5.2,-45.5,82.0
O9,-1.007,0.905,0.392,25.3,-20.9,-7.4
C10,-1.216,2.197,0.269,1.4,31.7,1.4
C11,-2.632,2.510,0.312,-27.0,5.4,-89.9
O12,-0.357,3.024,0.179,20.1,9.7,-4.4
H13,0.237,-4.622,-1.322,-0.7,-16.2,-13.3
H14,0.791,-3.494,0.000,-17.3,1.4,-45.4
H15,-0.516,-2.851,-2.715,0.9,-0.3,8.4
H16,-0.946,-0.806,-1.466,-113.2,47.6,-10.1
H17,2.051,-1.088,-2.441,-18.8,17.4,-6.7
H18,-0.075,-1.434,0.794,-36.5,-36.3,41.3
H19,1.593,-1.218,0.182,-43.4,4.6,-6.0
H20,1.042,1.159,-0.209,-4.9,16.6,-30.2
H21,0.420,0.070,2.626,30.0,27.8,-48.2
H22,2.348,2.175,1.472,25.4,39.1,-32.8
H23,2.233,1.629,3.296,-21.6,2.2,-60.8
H24,-3.152,1.866,-0.470,10.4,18.3,23.9
H25,-2.991,2.254,1.223,-30.8,-17.1,64.0
H26,-2.826,3.559,0.084,4.0,-5.6,3.1